## Effects of one substituent (computed, gas phase)

### Length of the C-C bond

substituent: molecule | length of the C-C bond (Å)
- acetoxy: C=CCCCOC(C)=O | 1.510
- methoxy: C=CCCCOC | 1.512
- nitro: C=CCCC[N+](=O)[O-] | 1.518
- amino: C=CCCCN | 1.521
- methoxycarbonyl: C=CCCCC(=O)OC | 1.521
- H: C=CCCC | 1.521
- 2-hydroxyethyl: C=CCCCCCO | 1.521
- methoxymethyl: C=CCCCCOC | 1.522
- trifluoromethyl: C=CCCCC(F)(F)F | 1.522
- carboxymethyl: C=CCCCCC(=O)O | 1.522
- dimethylamino: C=CCCCN(C)C | 1.522
- 2-oxopropyl: C=CCCCCC(C)=O | 1.522
- tert-butyl: C=CCCCC(C)(C)C | 1.523
- cyanomethyl: C=CCCCCC#N | 1.524
- acetamido: C=CCCCNC(C)=O | 1.525
- allyl: C=CCCCCC=C | 1.526
- methylsulfonyl: C=CCCCS(C)(=O)=O | 1.526
- vinyl: C=CCCCC=C | 1.530
- phenyl: C=CCCCc1ccccc1 | 1.531
- ethynyl: C#CCCCC=C | 1.531

### Length of the C-N bond

substituent: molecule | length of the C-N bond (Å)
- bromo: CC(=O)c1cccc(S(=O)(=O)NCBr)c1 | 1.413
- fluoro: CC(=O)c1cccc(S(=O)(=O)NCF)c1 | 1.416
- chloro: CC(=O)c1cccc(S(=O)(=O)NCCl)c1 | 1.418
- acetoxy: CC(=O)OCNS(=O)(=O)c1cccc(C(C)=O)c1 | 1.429
- methoxy: COCNS(=O)(=O)c1cccc(C(C)=O)c1 | 1.430
- methylsulfonyl: CC(=O)c1cccc(S(=O)(=O)NCS(C)(=O)=O)c1 | 1.437
- trifluoromethyl: CC(=O)c1cccc(S(=O)(=O)NCC(F)(F)F)c1 | 1.437
- cyano: CC(=O)c1cccc(S(=O)(=O)NCC#N)c1 | 1.447
- formyl: CC(=O)c1cccc(S(=O)(=O)NCC=O)c1 | 1.448
- carboxy: CC(=O)c1cccc(S(=O)(=O)NCC(=O)O)c1 | 1.448
- methoxycarbonyl: COC(=O)CNS(=O)(=O)c1cccc(C(C)=O)c1 | 1.450
- acetyl: CC(=O)CNS(=O)(=O)c1cccc(C(C)=O)c1 | 1.451
- mercapto: CC(=O)c1cccc(S(=O)(=O)NCS)c1 | 1.451
- dimethylamino: CC(=O)c1cccc(S(=O)(=O)NCN(C)C)c1 | 1.454
- carbamoyl: CC(=O)c1cccc(S(=O)(=O)NCC(N)=O)c1 | 1.454
- aminomethyl: CC(=O)c1cccc(S(=O)(=O)NCCN)c1 | 1.458
- H: CNS(=O)(=O)c1cccc(C(C)=O)c1 | 1.459
- isopropyl: CC(=O)c1cccc(S(=O)(=O)NCC(C)C)c1 | 1.462
- tert-butyl: CC(=O)c1cccc(S(=O)(=O)NCC(C)(C)C)c1 | 1.462
- amino: CC(=O)c1cccc(S(=O)(=O)NCN)c1 | 1.474

### Length of the C=C bond

substituent: molecule | length of the C=C bond (Å)
- dimethylphosphino: CP(C)C=C=O | 1.312
- ethyl: CCC=C=O | 1.313
- aminomethyl: NCC=C=O | 1.313
- cyclobutyl: O=C=CC1CCC1 | 1.314
- methoxymethyl: COCC=C=O | 1.314
- cyclopropyl: O=C=CC1CC1 | 1.315
- chloromethyl: O=C=CCCl | 1.317
- fluoromethyl: O=C=CCF | 1.317
- trifluoromethyl: O=C=CC(F)(F)F | 1.318
- 4-methoxyphenyl: COc1ccc(C=C=O)cc1 | 1.318
- 4-fluorophenyl: O=C=Cc1ccc(F)cc1 | 1.319
- dihydroxyboryl: O=C=CB(O)O | 1.320
- isopropenyl: C=C(C)C=C=O | 1.321
- phenoxy: O=C=COc1ccccc1 | 1.321
- 4-cyanophenyl: N#Cc1ccc(C=C=O)cc1 | 1.321
- 4-nitrophenyl: O=C=Cc1ccc([N+](=O)[O-])cc1 | 1.322
- methylsulfonyl: CS(=O)(=O)C=C=O | 1.322
- trifluoromethoxy: O=C=COC(F)(F)F | 1.322
- methoxy: COC=C=O | 1.322
- acetyl: CC(=O)C=C=O | 1.323